**Proton affinities, calculated (gas phase, 298.15 K, from a machine-learned potential, ±0.6 kcal/mol)**

CS(=O)(=O)COC(=O)NC[N+](=O)[O-]:

{"ion_formed": "CS(=O)(=O)COC(=[OH+])NC[N+](=O)[O-]", "atom": "O", "proton_affinity_kcal_per_mol": 196.9}
{"ion_formed": "CS(=O)(=[OH+])COC(=O)NC[N+](=O)[O-]", "atom": "O", "proton_affinity_kcal_per_mol": 196.7}

CS(=O)(=O)COC(=O)NCc1ccccc1:

{"ion_formed": "CS(=O)(=O)COC(=[OH+])NCc1ccccc1", "atom": "O", "proton_affinity_kcal_per_mol": 210.1}
{"ion_formed": "CS(=O)(=O)C[OH+]C(=O)NCc1ccccc1", "atom": "O", "proton_affinity_kcal_per_mol": 183.9}

CSCNC(=O)OCBr:

{"ion_formed": "CSCNC(=[OH+])OCBr", "atom": "O", "proton_affinity_kcal_per_mol": 205.3}
{"ion_formed": "C[SH+]CNC(=O)OCBr", "atom": "S", "proton_affinity_kcal_per_mol": 196.4}